Bonds broken and formed (computed, isolated molecules, 298.15 K, bond dissociation enthalpies in kJ/mol, ±3 kJ/mol)

CSCC=Cc1cccc(C2CC2)c1 + chlorine (ClCl) → hydrogen chloride (Cl) + CSCC=Cc1cccc(C2CC2)c1Cl: ΔH -119.2 kJ/mol
  broken: H-C in CSCC=Cc1cccc(C2CC2)c1 466.7, Cl-Cl in chlorine (ClCl) 242.0
  formed: H-Cl in hydrogen chloride (Cl) 431.1, C-Cl in CSCC=Cc1cccc(C2CC2)c1Cl 396.8